# Calculated conformers (gas phase, atoms numbered as in the SMILES, hydrogens last, from a machine-learned potential, ±0.004 eV)

## C[C@H]1CC[C@H]2CNCN[C@](C)(OC[C@H]3CC[C@@H]4CCCC[C@H]43)[C@H]2C1

| conformer | shape | energy above the lowest (eV) |
| --- | --- | --- |
| 1 | N9-C10-O12-C13 61°; C10-O12-C13-C14 -165°; O12-C13-C14-C15 170°; C1 on C2 equatorial; C6 on C5 axial; C10 on C23 equatorial; C16 on C17 equatorial; C14 on C22 equatorial | 0.000 |
| 2 | N9-C10-O12-C13 62°; C10-O12-C13-C14 -168°; O12-C13-C14-C15 171°; C1 on C2 equatorial; C6 on C5 axial; C10 on C23 equatorial; C16 on C17 equatorial; C14 on C22 equatorial | 0.000 |
| 3 | N9-C10-O12-C13 52°; C10-O12-C13-C14 162°; O12-C13-C14-C15 -62°; C1 on C2 equatorial; C6 on C5 axial; C10 on C23 equatorial; C16 on C17 equatorial; C14 on C22 equatorial | 0.023 |
| 4 | N9-C10-O12-C13 -64°; C10-O12-C13-C14 171°; O12-C13-C14-C15 167°; C1 on C2 equatorial; C6 on C5 axial; C10 on C23 equatorial; C16 on C17 equatorial; C14 on C22 equatorial | 0.076 |
| 5 | N9-C10-O12-C13 -53°; C10-O12-C13-C14 -177°; O12-C13-C14-C15 -59°; C1 on C2 equatorial; C6 on C5 axial; C10 on C23 equatorial; C16 on C17 equatorial; C14 on C22 equatorial | 0.208 |

## C[C@H]1CC[C@H]2CNCN[C@](C)(OC[C@@H]3CC[C@H]4CCCC[C@H]43)[C@H]2C1

| conformer | shape | energy above the lowest (eV) |
| --- | --- | --- |
| 1 | N9-C10-O12-C13 64°; C10-O12-C13-C14 -161°; O12-C13-C14-C15 58°; C1 on C2 equatorial; C6 on C5 axial; C10 on C23 equatorial; C16 on C17 equatorial; C14 on C22 axial | 0.000 |
| 2 | N9-C10-O12-C13 65°; C10-O12-C13-C14 -165°; O12-C13-C14-C15 -65°; C1 on C2 equatorial; C6 on C5 axial; C10 on C23 equatorial; C16 on C17 equatorial; C14 on C22 axial | 0.016 |
| 3 | N9-C10-O12-C13 58°; C10-O12-C13-C14 -163°; O12-C13-C14-C15 -65° | 0.048 |
| 4 | N9-C10-O12-C13 66°; C10-O12-C13-C14 -175°; O12-C13-C14-C15 -59° | 0.110 |
| 5 | N9-C10-O12-C13 -57°; C10-O12-C13-C14 -177°; O12-C13-C14-C15 64°; C1 on C2 equatorial; C6 on C5 axial; C10 on C23 equatorial; C16 on C17 axial; C14 on C22 equatorial | 0.115 |

## C[C@H]1CC[C@H]2CNCN[C@](C)(OC[C@@H]3CC[C@H]4CCCC[C@H]43)[C@@H]2C1

| conformer | shape | energy above the lowest (eV) |
| --- | --- | --- |
| 1 | N9-C10-O12-C13 61°; C10-O12-C13-C14 -166°; O12-C13-C14-C15 -179° | 0.000 |
| 2 | N9-C10-O12-C13 60°; C10-O12-C13-C14 -172°; O12-C13-C14-C15 61° | 0.110 |
| 3 | N9-C10-O12-C13 56°; C10-O12-C13-C14 -158°; O12-C13-C14-C15 -58°; C1 on C2 axial; C6 on C5 equatorial; C10 on C23 equatorial; C16 on C17 axial; C14 on C22 equatorial | 0.139 |
| 4 | N9-C10-O12-C13 63°; C10-O12-C13-C14 -163°; O12-C13-C14-C15 -60° | 0.158 |
| 5 | N9-C10-O12-C13 68°; C10-O12-C13-C14 -167°; O12-C13-C14-C15 -61° | 0.232 |